## Calculated geometry (isolated molecules, Å, at the energy minimum)

### O=S(=O)(NC1CCCCC1)[C@@H]1NCC[C@H]2CSCCN[C@H]21, C14H27N3O2S2

Rotational constants (GHz): 0.676, 0.131, 0.128

48
O=S(=O)(NC1CCCCC1)[C@@H]1NCC[C@H]2CSCCN[C@H]21
O -0.2902 1.2037 -1.4257
S -0.5941 -0.1222 -0.9738
O -0.7903 -1.1869 -1.9109
N -1.9082 -0.1059 -0.0188
C -2.3712 1.1320 0.6272
C -3.0671 0.7750 1.9377
C -4.3961 0.0625 1.7006
C -5.3119 0.8958 0.8083
C -4.6283 1.2369 -0.5128
C -3.2967 1.9445 -0.2782
C 0.7154 -0.6426 0.1547
N 0.7883 0.2862 1.2640
C 1.6094 1.4775 1.0265
C 2.9657 1.1547 0.4225
C 2.8131 0.3578 -0.8700
C 4.2019 0.0796 -1.4453
S 4.3222 -1.2442 -2.6715
C 4.5245 -2.6441 -1.5449
C 3.2932 -3.0136 -0.7368
N 2.8235 -1.9157 0.1087
C 2.0148 -0.9256 -0.6218
H -2.6150 -0.7159 -0.4022
H -1.4717 1.7041 0.8434
H -2.3951 0.1663 2.5429
H -3.2549 1.7037 2.4831
H -4.8800 -0.1458 2.6554
H -4.2163 -0.9100 1.2313
H -6.2487 0.3675 0.6266
H -5.5656 1.8245 1.3282
H -5.2754 1.8635 -1.1270
H -4.4666 0.3183 -1.0866
H -3.4856 2.9044 0.2110
H -2.7868 2.1521 -1.2185
H 0.3198 -1.5892 0.5282
H 1.1169 -0.2034 2.0842
H 1.0580 2.1392 0.3588
H 1.7166 1.9870 1.9835
H 3.5548 0.5627 1.1293
H 3.5156 2.0784 0.2277
H 2.2437 0.9536 -1.5882
H 4.8917 -0.1759 -0.6396
H 4.5815 0.9798 -1.9287
H 5.3578 -2.4204 -0.8775
H 4.8096 -3.4857 -2.1769
H 3.5591 -3.8455 -0.0813
H 2.5080 -3.3610 -1.4204
H 2.2813 -2.3112 0.8641
H 1.7298 -1.3465 -1.5904

### O=S(=O)(NC1CCCCC1)c1cccc2cocc12, C14H17NO3S

Rotational constants (GHz): 0.580, 0.223, 0.209

36
O=S(=O)(NC1CCCCC1)c1cccc2cocc12
O 2.2585 2.0235 -1.4656
S 1.8034 1.1499 -0.4295
O 2.7289 0.5138 0.4551
N 0.8539 0.0558 -1.1762
C 0.5046 -1.1962 -0.5005
C 1.5452 -2.2892 -0.7158
C 1.1293 -3.5821 -0.0214
C -0.2490 -4.0397 -0.4861
C -1.2861 -2.9430 -0.2684
C -0.8756 -1.6473 -0.9608
C 0.6425 2.0076 0.5702
C 0.6447 1.8372 1.9211
C -0.3201 2.4954 2.7554
C -1.2770 3.3107 2.2318
C -1.3005 3.5175 0.8208
C -2.0856 4.2646 -0.0157
O -1.6621 4.1175 -1.2916
C -0.5994 3.2775 -1.3026
C -0.3295 2.8688 -0.0266
H 1.0892 -0.0095 -2.1574
H 0.4550 -0.9628 0.5674
H 1.6374 -2.4678 -1.7932
H 2.5124 -1.9407 -0.3556
H 1.1075 -3.4154 1.0598
H 1.8733 -4.3579 -0.2043
H -0.2060 -4.2875 -1.5510
H -0.5445 -4.9484 0.0399
H -2.2644 -3.2628 -0.6286
H -1.3904 -2.7564 0.8048
H -0.8478 -1.8045 -2.0443
H -1.5966 -0.8519 -0.7692
H 1.3918 1.1945 2.3642
H -0.2761 2.3277 3.8217
H -2.0012 3.7966 2.8701
H -2.9251 4.9167 0.1356
H -0.1406 3.0880 -2.2538

### O=S(=O)(NC1CCCCC1)c1ccon1, C9H14N2O3S

Rotational constants (GHz): 0.913, 0.363, 0.300

29
O=S(=O)(NC1CCCCC1)c1ccon1
O -0.5583 -2.7594 -0.3618
S -0.5621 -1.9121 -1.5062
O -0.4115 -2.4276 -2.8235
N 0.5356 -0.7609 -1.2943
C 0.6457 -0.0550 -0.0040
C 0.9407 1.4131 -0.2726
C 1.1069 2.1794 1.0357
C 2.1793 1.5473 1.9166
C 1.8739 0.0756 2.1742
C 1.7223 -0.6902 0.8639
C -2.1299 -1.0911 -1.4680
C -3.4107 -1.6941 -1.3672
C -4.2403 -0.6274 -1.4038
O -3.5443 0.5174 -1.5112
N -2.1915 0.2118 -1.5509
H 0.6618 -0.1980 -2.1237
H -0.3157 -0.1241 0.5147
H 0.1357 1.8392 -0.8731
H 1.8670 1.4798 -0.8534
H 0.1534 2.1803 1.5717
H 1.3499 3.2207 0.8226
H 3.1492 1.6302 1.4171
H 2.2597 2.0904 2.8590
H 2.6592 -0.3782 2.7791
H 0.9466 -0.0050 2.7494
H 1.4700 -1.7349 1.0420
H 2.6644 -0.6698 0.3087
H -3.6480 -2.7371 -1.2799
H -5.3093 -0.5201 -1.3608

### O=S(=O)(NC1CCCCC1)c1n[nH]nc1B(O)O, C8H15BN4O4S

Rotational constants (GHz): 0.669, 0.237, 0.211

33
O=S(=O)(NC1CCCCC1)c1n[nH]nc1B(O)O
O 2.7145 0.3548 -1.0789
S 2.1733 0.4378 0.2293
O 3.0075 0.4579 1.3923
N 1.1592 -0.7954 0.4336
C 0.1374 -1.1251 -0.5698
C 0.2198 -2.6040 -0.9245
C -0.8405 -2.9743 -1.9568
C -2.2375 -2.6034 -1.4714
C -2.3139 -1.1230 -1.1142
C -1.2564 -0.7522 -0.0789
C 1.2065 1.9073 0.2949
N 0.5002 2.2597 -0.7804
N -0.1234 3.3442 -0.3706
N 0.1138 3.7304 0.8674
C 0.9753 2.8192 1.3503
B 1.4654 2.9901 2.8482
O 0.9202 3.9967 3.5776
O 2.3740 2.1940 3.4346
H 0.9230 -0.9571 1.4024
H 0.3770 -0.5366 -1.4585
H 0.0673 -3.1901 -0.0125
H 1.2219 -2.8272 -1.2895
H -0.7835 -4.0399 -2.1797
H -0.6309 -2.4444 -2.8906
H -2.9799 -2.8462 -2.2323
H -2.4818 -3.1991 -0.5869
H -3.3055 -0.8698 -0.7381
H -2.1532 -0.5251 -2.0160
H -1.4548 -1.2941 0.8528
H -1.2950 0.3140 0.1497
H -0.7296 3.8631 -0.9823
H 0.2905 4.5071 3.0644
H 2.7391 1.5307 2.8344

### O=S(=O)(NC1CCCCC1)c1ncn[nH]1, C8H14N4O2S

Rotational constants (GHz): 0.863, 0.377, 0.318

29
O=S(=O)(NC1CCCCC1)c1ncn[nH]1
O -1.2394 1.5133 2.2392
S -0.8827 0.1490 2.4575
O -1.4118 -0.6094 3.5342
N -1.1346 -0.6808 1.1038
C -0.5875 -0.1754 -0.1687
C -0.0399 -1.3455 -0.9725
C 0.5077 -0.8678 -2.3139
C -0.5457 -0.0934 -3.0994
C -1.0894 1.0721 -2.2796
C -1.6489 0.5896 -0.9455
C 0.8741 0.2083 2.6292
N 1.7174 -0.7986 2.5268
C 2.9142 -0.1904 2.7438
N 2.8513 1.1137 2.9643
N 1.5295 1.3500 2.8806
H -1.0324 -1.6743 1.2636
H 0.2443 0.5042 0.0530
H -0.8516 -2.0608 -1.1418
H 0.7357 -1.8524 -0.3950
H 1.3716 -0.2212 -2.1353
H 0.8659 -1.7210 -2.8900
H -1.3690 -0.7661 -3.3571
H -0.1235 0.2663 -4.0382
H -0.2844 1.7902 -2.0962
H -1.8626 1.6028 -2.8349
H -2.0077 1.4218 -0.3407
H -2.4959 -0.0807 -1.1155
H 3.8520 -0.7161 2.7378
H 1.1434 2.2724 2.9905